A molecule relaxed and distorted, computed positions (Å). Atoms in the order of the SMILES, hydrogens last

CN(C)/C(=C\[SiH3])C1CC1

Relaxed:
C1: at (-1.867, 0.281, -1.343)
N2: at (-1.051, 0.689, -0.224)
C3: at (-1.815, 0.882, 0.995)
C4: at (0.263, 0.254, -0.149)
C5: at (0.863, -0.612, -1.006)
Si6: at (0.271, -1.829, -2.261)
C7: at (1.030, 0.908, 0.954)
C8: at (1.201, 0.194, 2.276)
C9: at (2.384, 0.438, 1.389)
H10: at (-1.295, 0.374, -2.264)
H11: at (-2.242, -0.744, -1.254)
H12: at (-2.725, 0.949, -1.407)
H13: at (-1.196, 1.306, 1.778)
H14: at (-2.637, 1.567, 0.791)
H15: at (-2.238, -0.061, 1.362)
H16: at (1.938, -0.669, -0.876)
H17: at (-0.858, -2.663, -1.796)
H18: at (-0.135, -1.239, -3.557)
H19: at (1.409, -2.733, -2.527)
H20: at (0.863, 1.975, 1.028)
H21: at (0.826, -0.818, 2.325)
H22: at (1.102, 0.770, 3.185)
H23: at (3.090, 1.198, 1.685)
H24: at (2.817, -0.417, 0.896)

0.333 eV higher:
C1: at (-1.867, 0.281, -1.343)
N2: at (-1.051, 0.689, -0.224)
C3: at (-1.815, 0.882, 0.995)
C4: at (0.263, 0.254, -0.149)
C5: at (0.863, -0.612, -1.006)
Si6: at (0.271, -1.829, -2.261)
C7: at (1.030, 0.908, 0.954)
C8: at (1.201, 0.194, 2.276)
C9: at (2.341, 0.524, 1.439)
H10: at (-1.295, 0.374, -2.264)
H11: at (-2.242, -0.744, -1.254)
H12: at (-2.725, 0.949, -1.407)
H13: at (-1.196, 1.306, 1.778)
H14: at (-2.637, 1.567, 0.791)
H15: at (-2.238, -0.061, 1.362)
H16: at (1.938, -0.669, -0.876)
H17: at (-0.858, -2.663, -1.796)
H18: at (-0.135, -1.239, -3.557)
H19: at (1.409, -2.733, -2.527)
H20: at (0.863, 1.975, 1.028)
H21: at (0.826, -0.818, 2.325)
H22: at (1.102, 0.770, 3.185)
H23: at (3.090, 1.198, 1.685)
H24: at (2.817, -0.417, 0.896)